**Conformers, computed (isolated molecules, atoms numbered as in the SMILES, hydrogens last, from a machine-learned potential, ±0.4 kJ/mol)**

**CS[C@H]1CCC[C@@H](SC)C1**

conformer	shape	ΔE (kJ/mol)
1	C1-S2-C3-C4 70°; C6-C7-S8-C9 -168°; S2 on C3 equatorial; S8 on C7 equatorial	0.0
2	C1-S2-C3-C4 169°; C6-C7-S8-C9 -170°; S2 on C3 equatorial; S8 on C7 equatorial	0.1
3	C1-S2-C3-C4 67°; C6-C7-S8-C9 -67°; S2 on C3 equatorial; S8 on C7 equatorial	0.9
4	C1-S2-C3-C4 -64°; C6-C7-S8-C9 -169°; S2 on C3 equatorial; S8 on C7 equatorial	1.3
5	C1-S2-C3-C4 -67°; C6-C7-S8-C9 -67°; S2 on C3 equatorial; S8 on C7 equatorial	2.2

**C[C@H](NC(=O)CBr)n1nnnc1C(=O)O[C@H](C#N)S(C)(=O)=O**

conformer	shape	ΔE (kJ/mol)
1	C1-C2-N3-C4 170°; C2-N3-C4-O5 -4°; N3-C4-C6-Br7 -10°; C1-C2-N8-N9 52°; N11-C12-C13-O14 -150°	0.0
2	C1-C2-N3-C4 161°; C2-N3-C4-O5 -3°; N3-C4-C6-Br7 15°; C1-C2-N8-N9 -100°; N11-C12-C13-O14 161°	0.3
3	C1-C2-N3-C4 166°; C2-N3-C4-O5 -4°; N3-C4-C6-Br7 -1°; C1-C2-N8-N9 44°; N11-C12-C13-O14 -133°	13.2
4	C1-C2-N3-C4 109°; C2-N3-C4-O5 6°; N3-C4-C6-Br7 9°; C1-C2-N8-N9 16°; N11-C12-C13-O14 25°	13.8